Electron affinities of radicals, calculated (isolated molecules, 298.15 K, from a machine-learned potential, ±1.8 kJ/mol)

radical,anion,electron affinity (kJ/mol)
[NH]C#[N+][O-],[NH-]C#[N+][O-],205.0
N#C[CH]C#[N+][O-],N#C[CH-]C#[N+][O-],254.3
O=C(O)[CH]C#[N+][O-],O=C(O)[CH-]C#[N+][O-],255.0
[O]B(O)C#[N+][O-],[O-][N+]#CB([O-])O,391.8
[O]C(=O)CC#[N+][O-],O=C([O-])CC#[N+][O-],405.2